**Bond lengths and angles, computed (gas phase, atoms numbered as in the SMILES, hydrogens last)**

CP(C)[C@@]1(CO)CCC[C@](C)(OC(F)(F)F)C1

bond	length (Å)
C1-P2	1.838
P2-C3	1.837
P2-C4	1.885
C4-C5	1.526
C5-O6	1.425
C4-C7	1.536
C7-C8	1.526
C8-C9	1.522
C9-C10	1.522
C10-C11	1.519
C10-O12	1.472
O12-C13	1.329
C13-F14	1.340
C13-F15	1.329
C13-F16	1.342
C10-C17	1.530
C17-C4	1.544
C1-H18	1.090
C1-H19	1.090
C1-H20	1.090
C3-H21	1.086
C3-H22	1.089
C3-H23	1.091
C5-H24	1.095
C5-H25	1.090
O6-H26	0.958
C7-H27	1.096
C7-H28	1.090
C8-H29	1.091
C8-H30	1.091
C9-H31	1.091
C9-H32	1.093
C11-H33	1.088
C11-H34	1.088
C11-H35	1.088
C17-H36	1.093
C17-H37	1.091

angle	value (degrees)
C1-P2-C3	99.3
C1-P2-C4	102.3
C3-P2-C4	104.8
P2-C4-C5	114.5
P2-C4-C7	107.5
P2-C4-C17	103.9
C5-C4-C7	111.2
C5-C4-C17	109.7
C7-C4-C17	109.7
C4-C5-O6	110.0
C4-C7-C8	112.7
C7-C8-C9	111.1
C8-C9-C10	112.5
C9-C10-C11	110.6

CP(C)[C@@]1(CS(N)(=O)=O)CCCCC[C@@H]1/N=N/c1csnn1

bond	length (Å)
C1-P2	1.838
P2-C3	1.835
P2-C4	1.886
C4-C5	1.540
C5-S6	1.793
S6-N7	1.639
S6=O8	1.433
S6=O9	1.433
C4-C10	1.551
C10-C11	1.533
C11-C12	1.524
C12-C13	1.522
C13-C14	1.529
C14-C15	1.540
C15-N16	1.479
N16=N17	1.244
N17-C18	1.413
C18:C19	1.370
C19:S20	1.681
S20:N21	1.680
N21:N22	1.286
C15-C4	1.552
N22:C18	1.367
C1-H23	1.090
C1-H24	1.091
C1-H25	1.088
C3-H26	1.091
C3-H27	1.088
C3-H28	1.088
C5-H29	1.088
C5-H30	1.089
N7-H31	1.011
N7-H32	1.019
C10-H33	1.095
C10-H34	1.091
C11-H35	1.093
C11-H36	1.091
C12-H37	1.094
C12-H38	1.092
C13-H39	1.092
C13-H40	1.092
C14-H41	1.090
C14-H42	1.092
C15-H43	1.090
C19-H44	1.076

angle	value (degrees)
C1-P2-C3	98.2
C1-P2-C4	101.8
C3-P2-C4	106.8
P2-C4-C5	117.6
P2-C4-C10	103.6
P2-C4-C15	105.9
C5-C4-C10	104.0
C5-C4-C15	112.6
C10-C4-C15	113.1
C4-C5-S6	121.2
C5-S6-N7	100.2
C5-S6-O8	109.8
C5-S6-O9	108.9
N7-S6-O8	111.1